## Calculated acidities (gas phase, 298.15 K, ±2 kJ/mol)

### C=CC1CCCC(S)N1

ion formed: atom | deprotonation enthalpy (kJ/mol)
C=CC1CCCC([S-])N1: S | 1458.5

### CC(=O)C1CCCCN1

[CH2-]C(=O)C1CCCCN1: C | 1523.1
CC(=O)[C-]1CCCCN1: C | 1525.1
CC(=O)C1CCCC[N-]1: N | 1586.4

### CC(C)C1CCCCN1

CC(C)C1CCCC[N-]1: N | 1619.0

### CC1CCCC(C)N1

CC1CCCC(C)[N-]1: N | 1621.9

### CC1CCCC(C=O)N1

CC1CCC[C-](C=O)N1: C | 1507.3
CC1CCCC(C=O)[N-]1: N | 1578.2

### CC1CCCC(CO)N1

CC1CCCC(C[O-])N1: O | 1556.0
CC1CCCC(CO)[N-]1: N | 1573.3